Relaxed molecules: computed positions (Å); atoms in the order of the SMILES, hydrogens last

O=C(C[SiH3])OC(=O)CCCl

19
O=C(C[SiH3])OC(=O)CCCl
O -1.169 -2.431 -1.560
C -0.889 -1.348 -1.159
C -1.367 -0.040 -1.673
Si -2.679 0.737 -0.558
O -0.135 -1.256 0.042
C 1.061 -0.626 -0.002
O 1.566 -0.219 -1.012
C 1.690 -0.550 1.365
C 2.469 0.735 1.527
Cl 1.354 2.132 1.561
H -0.533 0.656 -1.747
H -1.788 -0.201 -2.664
H -3.195 1.932 -1.247
H -3.772 -0.226 -0.339
H -2.080 1.119 0.732
H 0.931 -0.657 2.133
H 2.377 -1.397 1.446
H 3.143 0.892 0.693
H 3.018 0.747 2.463

C=C[C@H](S/C=C\[N+](=O)[O-])C(F)F

19
C=C[C@H](S/C=C\[N+](=O)[O-])C(F)F
C -1.967 -0.405 -2.243
C -2.034 0.460 -1.234
C -1.016 0.639 -0.140
S 0.327 -0.575 -0.299
C 1.550 0.250 0.598
C 2.800 -0.168 0.834
N 3.290 -1.423 0.346
O 4.451 -1.711 0.606
O 2.518 -2.125 -0.305
C -1.696 0.506 1.212
F -2.708 1.408 1.300
F -0.828 0.803 2.213
H -2.763 -0.446 -2.972
H -1.135 -1.080 -2.381
H -2.892 1.115 -1.148
H -0.598 1.647 -0.193
H 1.274 1.208 1.015
H 3.528 0.389 1.396
H -2.100 -0.490 1.390

C=C(C)[C@H]1CCC=C1S

21
C=C(C)[C@H]1CCC=C1S
C -0.173 -1.829 -1.798
C 0.175 -1.031 -0.785
C 1.514 -1.122 -0.116
C -0.770 0.034 -0.283
C -1.108 -0.069 1.225
C -0.338 1.061 1.937
C 0.086 1.962 0.812
C -0.153 1.413 -0.382
S 0.196 2.145 -1.936
H 0.496 -2.594 -2.169
H -1.140 -1.739 -2.274
H 2.102 -1.941 -0.526
H 1.404 -1.283 0.958
H 2.070 -0.193 -0.244
H -1.677 -0.013 -0.889
H -0.873 -1.055 1.624
H -2.179 0.084 1.350
H -0.959 1.574 2.672
H 0.538 0.684 2.474
H 0.563 2.921 0.962
H 0.229 0.989 -2.613

COc1ccc([C@H]2CC[C@@H](C#N)C2)cc1

30
COc1ccc([C@H]2CC[C@@H](C#N)C2)cc1
C 3.739 -3.076 0.876
O 2.676 -2.805 1.767
C 1.727 -1.927 1.342
C 1.734 -1.299 0.099
C 0.708 -0.417 -0.232
C -0.333 -0.145 0.653
C -1.431 0.819 0.292
C -0.943 2.264 0.070
C -1.964 2.863 -0.887
C -2.181 1.723 -1.895
C -1.060 1.669 -2.838
N -0.148 1.615 -3.547
C -2.202 0.456 -1.009
C -0.320 -0.788 1.893
C 0.693 -1.668 2.239
H 4.384 -3.783 1.387
H 4.303 -2.171 0.646
H 3.375 -3.521 -0.051
H 2.521 -1.483 -0.616
H 0.731 0.059 -1.205
H -2.147 0.828 1.116
H 0.041 2.251 -0.404
H -0.851 2.814 1.006
H -2.908 3.049 -0.372
H -1.640 3.789 -1.359
H -3.097 1.839 -2.473
H -3.234 0.198 -0.780
H -1.757 -0.397 -1.518
H -1.118 -0.595 2.598
H 0.700 -2.165 3.199

CSCOS(=O)(=O)c1ccccc1

23
CSCOS(=O)(=O)c1ccccc1
C -2.677 -1.734 0.123
S -2.173 -0.131 -0.529
C -2.023 0.745 1.020
O -0.952 0.254 1.855
S 0.440 1.020 1.833
O 0.186 2.421 1.783
O 1.171 0.430 2.895
C 1.140 0.532 0.301
C 1.167 1.435 -0.754
C 1.686 1.025 -1.977
C 2.166 -0.270 -2.130
C 2.144 -1.162 -1.060
C 1.631 -0.764 0.167
H -1.909 -2.132 0.782
H -3.622 -1.651 0.655
H -2.801 -2.398 -0.727
H -2.921 0.609 1.618
H -1.875 1.801 0.808
H 0.795 2.438 -0.607
H 1.714 1.717 -2.806
H 2.568 -0.585 -3.083
H 2.531 -2.162 -1.180
H 1.613 -1.436 1.012

C=CO[C@H](/C=C/Cl)N(C)C

22
C=CO[C@H](/C=C/Cl)N(C)C
C 2.498 -0.608 1.241
C 1.314 -1.219 1.264
O 0.156 -0.826 0.677
C 0.220 0.229 -0.301
C 0.144 1.586 0.338
C 0.039 1.771 1.647
Cl -0.047 3.343 2.352
N -0.816 0.062 -1.269
C -0.618 -1.126 -2.084
C -2.161 0.097 -0.712
H 2.671 0.339 0.755
H 3.323 -1.076 1.754
H 1.165 -2.148 1.798
H 1.176 0.128 -0.825
H 0.179 2.429 -0.341
H 0.001 0.966 2.362
H 0.381 -1.112 -2.515
H -0.743 -2.053 -1.513
H -1.343 -1.121 -2.896
H -2.876 0.129 -1.532
H -2.378 -0.780 -0.092
H -2.288 0.991 -0.107

C#CC[C@H](CN)CC=O

20
C#CC[C@H](CN)CC=O
C 2.430 2.302 -0.885
C 1.598 1.456 -1.102
C 0.582 0.427 -1.307
C 0.051 -0.147 0.011
C -0.872 -1.328 -0.265
N -0.123 -2.432 -0.862
C -0.661 0.919 0.825
C -0.883 0.560 2.267
O -0.463 -0.440 2.799
H 3.169 3.044 -0.713
H -0.249 0.851 -1.879
H 0.996 -0.389 -1.900
H 0.902 -0.509 0.595
H -1.638 -1.016 -0.980
H -1.380 -1.605 0.663
H 0.484 -2.846 -0.165
H -0.751 -3.162 -1.166
H -1.635 1.168 0.388
H -0.091 1.854 0.824
H -1.465 1.296 2.851

O=[N+]([O-])[C@H]1C=CCC[C@H]1C(F)F

21
O=[N+]([O-])[C@H]1C=CCC[C@H]1C(F)F
O -0.399 -1.715 -1.675
N 0.756 -1.399 -1.432
O 1.731 -1.758 -2.067
C 1.031 -0.447 -0.280
C 1.317 0.896 -0.886
C 0.526 1.954 -0.700
C -0.744 1.925 0.093
C -1.241 0.504 0.321
C -0.084 -0.389 0.756
C -0.558 -1.751 1.212
F 0.515 -2.551 1.468
F -1.235 -1.609 2.384
H 1.936 -0.862 0.156
H 2.216 0.970 -1.482
H 0.821 2.900 -1.137
H -0.574 2.425 1.052
H -1.505 2.512 -0.422
H -2.015 0.494 1.087
H -1.672 0.108 -0.597
H 0.385 0.056 1.640
H -1.205 -2.266 0.507